Reaction energies (computed, isolated molecules, 298.15 K, ±0.7 kcal/mol)

reaction                                                           type                                             ΔH (kcal/mol)  Gibbs energy of reaction (kcal/mol)  log10 K
CN=Cc1ccc(F)cc1 + [H][H] = CNCc1ccc(F)cc1                          hydrogenation of the C=N bond                    -16.6          -7.9                                 5.8
CN=Cc1ccc(F)cc1 + ClCl = CN=Cc1ccc(F)cc1Cl + Cl                    chlorination of the aromatic ring                -27.6          -27.2                                20.0
CN=Cc1ccc(F)cc1 + ClCl = Fc1ccc(C=NCCl)cc1 + Cl                    chlorination of a saturated carbon               -27.8          -27.4                                20.1
CN=Cc1ccc(F)cc1 + O[N+](=O)[O-] = CN=Cc1ccc(F)cc1[N+](=O)[O-] + O  nitration of the aromatic ring with nitric acid  -24.8          -23.4                                17.1